Car of single atoms of H, O and Si, Si9H8O9, computed:

Start (Å):
Si (-4.51, 0.02, 0.02); O (-3.17, -0.08, -0.11); H (-1.93, -0.09, -0.13); Si (-0.51, -0.01, 0.03); O (0.84, 0.02, 0.04); H (2.11, 0.02, -0.02); Si (3.54, -0.07, 0.07); O (4.44, 0.18, 0.01); H (4.44, 1.50, 0.04); Si (3.48, 1.72, 0.03); O (2.15, 2.07, -0.11); H (1.67, 3.08, -0.00); Si (0.49, 3.59, -0.03); O (-0.80, 3.65, 0.02); H (-1.88, 3.37, 0.06); Si (-2.60, 2.17, 0.00); O (-3.78, 1.79, 0.07); H (-4.37, 1.35, 0.12); Si (-1.50, -1.38, -0.05); O (-3.96, -1.35, -0.03); H (-3.39, -2.48, 0.08); Si (-2.14, -2.47, -0.01); O (3.97, -1.45, -0.09); H (1.42, -1.26, 0.01); Si (2.10, -2.48, -0.12); O (3.33, -2.49, 0.02)

Relaxed: Si9H8O9
Energy released: 3316 kcal/mol, ±2%

Heated to 2200 K, 1.5 ps at each temperature: Si4H4O3, Si2H2O3, Si2H2O2 and SiO (silicon monoxide)